Computed conformers (gas phase, atoms numbered as in the SMILES, hydrogens last, machine-learned potential, ±0.4 kJ/mol):

N#Cc1ccc(/C=N/C(=O)CS)cc1:

conformer	shape	ΔE (kJ/mol)
1	C5-C6-C7-N8 1°; C7-N8-C9-O10 45°; N8-C9-C11-S12 62°; C9-C11-S12-H20 -68°	0.0
2	C5-C6-C7-N8 179°; C7-N8-C9-O10 43°; N8-C9-C11-S12 165°; C9-C11-S12-H20 31°	1.9

N#Cc1ccc(/C=N\C(=O)CS)cc1:

conformer	shape	ΔE (kJ/mol)
1	C5-C6-C7-N8 149°; C7-N8-C9-O10 84°; N8-C9-C11-S12 72°; C9-C11-S12-H20 65°	0.0
2	C5-C6-C7-N8 168°; C7-N8-C9-O10 -83°; N8-C9-C11-S12 -154°; C9-C11-S12-H20 -41°	1.0
3	C5-C6-C7-N8 175°; C7-N8-C9-O10 94°; N8-C9-C11-S12 159°; C9-C11-S12-H20 39°	1.2
4	C5-C6-C7-N8 21°; C7-N8-C9-O10 65°; N8-C9-C11-S12 56°; C9-C11-S12-H20 -69°	4.1

CC#C/C=N/OC(=O)CCC(C)=O:

conformer	shape	ΔE (kJ/mol)
1	C4-N5-O6-C7 177°; N5-O6-C7-O8 179°; O6-C7-C9-C10 -177°; C7-C9-C10-C11 68°; C9-C10-C11-C12 -155°	0.0
2	C4-N5-O6-C7 175°; N5-O6-C7-O8 -2°; O6-C7-C9-C10 177°; C7-C9-C10-C11 -67°; C9-C10-C11-C12 151°	1.8
3	C4-N5-O6-C7 -173°; N5-O6-C7-O8 3°; O6-C7-C9-C10 -168°; C7-C9-C10-C11 67°; C9-C10-C11-C12 -163°	1.8
4	C4-N5-O6-C7 -179°; N5-O6-C7-O8 180°; O6-C7-C9-C10 -180°; C7-C9-C10-C11 180°; C9-C10-C11-C12 -180°	4.3
5	C4-N5-O6-C7 180°; N5-O6-C7-O8 0°; O6-C7-C9-C10 180°; C7-C9-C10-C11 180°; C9-C10-C11-C12 -180°	5.4

COC(=O)CC[C@@H](C)C=O:

conformer	shape	ΔE (kJ/mol)
1	C1-O2-C3-O4 0°; O2-C3-C5-C6 178°; C3-C5-C6-C7 -69°; C5-C6-C7-C8 169°; C6-C7-C9-O10 -4°	0.0
2	C1-O2-C3-O4 -2°; O2-C3-C5-C6 -159°; C3-C5-C6-C7 78°; C5-C6-C7-C8 178°; C6-C7-C9-O10 108°	3.2
3	C1-O2-C3-O4 0°; O2-C3-C5-C6 171°; C3-C5-C6-C7 -71°; C5-C6-C7-C8 170°; C6-C7-C9-O10 101°	3.5
4	C1-O2-C3-O4 0°; O2-C3-C5-C6 -176°; C3-C5-C6-C7 -177°; C5-C6-C7-C8 171°; C6-C7-C9-O10 -6°	3.8
5	C1-O2-C3-O4 0°; O2-C3-C5-C6 -95°; C3-C5-C6-C7 -66°; C5-C6-C7-C8 170°; C6-C7-C9-O10 -9°	4.2

CSC1(NN)CCCC1:

conformer	shape	ΔE (kJ/mol)
1	C1-S2-C3-N4 61°; S2-C3-N4-N5 51°; C3-N4-N5-H14 86°	0.0
2	C1-S2-C3-N4 69°; S2-C3-N4-N5 58°; C3-N4-N5-H14 -76°	6.9
3	C1-S2-C3-N4 92°; S2-C3-N4-N5 -57°; C3-N4-N5-H14 83°	7.4
4	C1-S2-C3-N4 -61°; S2-C3-N4-N5 -71°; C3-N4-N5-H14 79°	10.9
5	C1-S2-C3-N4 66°; S2-C3-N4-N5 175°; C3-N4-N5-H14 -33°	13.3

CCOC(=S)CCC#N:

conformer	shape	ΔE (kJ/mol)
1	C1-C2-O3-C4 -173°; C2-O3-C4-S5 -4°; O3-C4-C6-C7 -99°; C4-C6-C7-C8 59°	0.0
2	C1-C2-O3-C4 -85°; C2-O3-C4-S5 -4°; O3-C4-C6-C7 -106°; C4-C6-C7-C8 60°	1.0
3	C1-C2-O3-C4 180°; C2-O3-C4-S5 -1°; O3-C4-C6-C7 79°; C4-C6-C7-C8 -177°	1.7
4	C1-C2-O3-C4 178°; C2-O3-C4-S5 3°; O3-C4-C6-C7 41°; C4-C6-C7-C8 57°	2.2
5	C1-C2-O3-C4 86°; C2-O3-C4-S5 1°; O3-C4-C6-C7 81°; C4-C6-C7-C8 -178°	3.9